Calculated conformers (isolated molecules, atoms numbered as in the SMILES, hydrogens last, from a machine-learned potential, ±0.4 kJ/mol)

N#CC[C@H]1C[C@H]1O

| conformer | shape | relative energy (kJ/mol) |
| --- | --- | --- |
| 1 | C2-C3-C4-C5 -143°; C5-C6-O7-H14 151° | 0.00 |
| 2 | C2-C3-C4-C5 79°; C5-C6-O7-H14 -74° | 2.64 |
| 3 | C2-C3-C4-C5 -159°; C5-C6-O7-H14 -78° | 4.76 |

14
N#CC[C@H]1C[C@H]1O conformer 1, 0.00 kJ/mol
N -3.110 0.406 0.104
C -2.094 0.075 0.546
C -0.773 -0.324 1.040
C 0.306 0.536 0.425
C 1.629 -0.100 0.071
C 0.676 0.280 -1.009
O 0.062 -0.783 -1.675
H -0.763 -0.253 2.126
H -0.622 -1.367 0.769
H 0.317 1.565 0.753
H 1.725 -1.159 0.261
H 2.530 0.479 0.192
H 0.919 1.134 -1.627
H -0.802 -0.489 -1.977

14
N#CC[C@H]1C[C@H]1O conformer 2, 2.64 kJ/mol
N 2.638 -2.118 0.608
C 1.622 -1.590 0.763
C 0.344 -0.899 0.946
C 0.363 0.472 0.315
C 0.178 0.593 -1.178
C -0.907 1.030 -0.238
O -2.044 0.229 -0.097
H 0.138 -0.830 2.014
H -0.448 -1.501 0.504
H 1.036 1.178 0.779
H 0.741 1.342 -1.713
H 0.001 -0.330 -1.711
H -1.079 2.091 -0.109
H -2.582 0.333 -0.884

14
N#CC[C@H]1C[C@H]1O conformer 3, 4.76 kJ/mol
N 1.782 -1.669 -2.339
C 1.236 -1.489 -1.336
C 0.517 -1.259 -0.081
C -0.596 -0.255 -0.256
C -1.120 0.472 0.959
C -0.302 1.196 -0.072
O 1.025 1.513 0.228
H 0.118 -2.213 0.263
H 1.230 -0.903 0.660
H -1.314 -0.503 -1.025
H -0.622 0.264 1.896
H -2.178 0.673 1.026
H -0.803 1.894 -0.730
H 1.028 2.278 0.806

N#CC[C@H]1C[C@@H]1O

| conformer | shape | relative energy (kJ/mol) |
| --- | --- | --- |
| 1 | C2-C3-C4-C5 -35°; C5-C6-O7-H14 78° | 0.00 |
| 2 | C2-C3-C4-C5 80°; C5-C6-O7-H14 74° | 2.31 |
| 3 | C2-C3-C4-C5 -153°; C5-C6-O7-H14 78° | 3.83 |

14
N#CC[C@H]1C[C@@H]1O conformer 1, 0.00 kJ/mol
N -2.121 -1.737 1.101
C -0.989 -1.504 1.067
C 0.434 -1.178 0.988
C 0.719 -0.065 0.003
C -0.073 0.086 -1.274
C -0.205 1.087 -0.162
O 0.411 2.334 -0.287
H 0.773 -0.897 1.986
H 0.969 -2.084 0.702
H 1.765 0.195 -0.071
H -0.903 -0.584 -1.444
H 0.476 0.397 -2.149
H -1.127 1.077 0.407
H -0.128 2.875 -0.867

14
N#CC[C@H]1C[C@@H]1O conformer 2, 2.31 kJ/mol
N 1.588 0.858 -3.021
C 0.716 0.573 -2.318
C -0.374 0.200 -1.412
C 0.143 -0.428 -0.142
C 0.670 0.451 0.964
C -0.635 -0.275 1.115
O -0.700 -1.405 1.931
H -0.944 1.101 -1.182
H -1.041 -0.482 -1.939
H 0.638 -1.382 -0.257
H 0.646 1.521 0.819
H 1.508 0.074 1.529
H -1.546 0.312 1.069
H -0.669 -1.117 2.845

14
N#CC[C@H]1C[C@@H]1O conformer 3, 3.83 kJ/mol
N 2.859 -0.880 1.650
C 1.874 -0.296 1.493
C 0.621 0.436 1.289
C -0.311 -0.281 0.345
C -1.306 0.530 -0.452
C -0.135 -0.132 -1.123
O -0.355 -1.286 -1.874
H 0.148 0.584 2.260
H 0.866 1.424 0.899
H -0.641 -1.260 0.661
H -1.292 1.604 -0.340
H -2.275 0.087 -0.620
H 0.677 0.499 -1.467
H -0.729 -1.028 -2.719